Calculated reaction enthalpies from bond strengths (isolated molecules, 298.15 K, bond dissociation enthalpies in kJ/mol, machine-learned potential, ±2 kJ/mol)

NC(S)CCc1ccccc1 + O (water) → OC(S)CCc1ccccc1 + N (ammonia): ΔH 8.8 kJ/mol
  broken: C-N in NC(S)CCc1ccccc1 344.7, O-H in O (water) 496.4
  formed: C-O in OC(S)CCc1ccccc1 383.7, N-H in N (ammonia) 448.6